Enthalpies of isomers, calculated (gas phase, 298.15 K, machine-learned potential, ±0.2 kcal/mol):

**C8H15NO3**

{"isomer": "COC/C=C\\N(C)CC(=O)OC", "relative_enthalpy_kcal_per_mol": 3.4}
{"isomer": "COC/C=C/N(C)CC(=O)OC", "relative_enthalpy_kcal_per_mol": 0.0}

**C4H6N2O5**

{"isomer": "O=[N+]([O-])[C@@H]1CO[C@H]([N+](=O)[O-])C1", "relative_enthalpy_kcal_per_mol": 0.8}
{"isomer": "O=[N+]([O-])[C@@H]1CO[C@@H]([N+](=O)[O-])C1", "relative_enthalpy_kcal_per_mol": 0.0}